Conformers (computed, gas phase, atoms numbered as in the SMILES, hydrogens last, ±0.4 kJ/mol):

CC(=O)C(C)(C)OC(=O)/C(=N\O)c1ccc(N(C)/C=N/O)c(Cl)c1:

conformer: shape | relative energy (kJ/mol)
- 1: C1-C2-C4-C5 -103°; C2-C4-O7-C8 -54°; C4-O7-C8-O9 1°; O7-C8-C10-N11 90°; C10-N11-O12-H34 179° | 0.0
- 2: C1-C2-C4-C5 -101°; C2-C4-O7-C8 -55°; C4-O7-C8-O9 1°; O7-C8-C10-N11 88°; C10-N11-O12-H34 179° | 6.0
- 3: C1-C2-C4-C5 104°; C2-C4-O7-C8 175°; C4-O7-C8-O9 5°; O7-C8-C10-N11 80°; C10-N11-O12-H34 177° | 8.7
- 4: C1-C2-C4-C5 132°; C2-C4-O7-C8 -176°; C4-O7-C8-O9 -4°; O7-C8-C10-N11 -82°; C10-N11-O12-H34 -176° | 9.2
- 5: C1-C2-C4-C5 -135°; C2-C4-O7-C8 174°; C4-O7-C8-O9 5°; O7-C8-C10-N11 78°; C10-N11-O12-H34 175° | 11.5

CC(=O)C(C)(C)OC(=O)/C(=N\O)c1ccc(N(C)/C=N\O)c(Cl)c1:

- 1: C1-C2-C4-C5 -22°; C2-C4-O7-C8 54°; C4-O7-C8-O9 -2°; O7-C8-C10-N11 -92°; C10-N11-O12-H34 -179° | 0.0
- 2: C1-C2-C4-C5 158°; C2-C4-O7-C8 56°; C4-O7-C8-O9 -9°; O7-C8-C10-N11 -81°; C10-N11-O12-H34 -177° | 3.2
- 3: C1-C2-C4-C5 -155°; C2-C4-O7-C8 -60°; C4-O7-C8-O9 9°; O7-C8-C10-N11 76°; C10-N11-O12-H34 176° | 3.3
- 4: C1-C2-C4-C5 159°; C2-C4-O7-C8 55°; C4-O7-C8-O9 -10°; O7-C8-C10-N11 -82°; C10-N11-O12-H34 -177° | 4.4
- 5: C1-C2-C4-C5 -97°; C2-C4-O7-C8 -174°; C4-O7-C8-O9 -4°; O7-C8-C10-N11 -78°; C10-N11-O12-H34 -175° | 6.6

CC(=O)C(C)(C)c1ccncc1:

- 1: C1-C2-C4-C5 -173°; C2-C4-C7-C8 53° | 0.0
- 2: C1-C2-C4-C5 -85°; C2-C4-C7-C8 -56° | 11.9

CC(=O)C(C)(C)c1ncncn1:

- 1: C1-C2-C4-C5 175°; C2-C4-C7-N8 -145° | 0.0
- 2: C1-C2-C4-C5 -61°; C2-C4-C7-N8 30° | 0.1
- 3: C1-C2-C4-C5 -143°; C2-C4-C7-N8 -29° | 5.6

CC(=O)[C@](C)(C=O)O[C@H](F)[Si@@](C)(CNc1nnno1)[C@H](N)Br:

- 1: C1-C2-C4-C5 45°; C2-C4-C6-O7 76°; C2-C4-O8-C9 -70°; C4-O8-C9-F10 -96°; O8-C9-Si11-C12 99° | 0.0
- 2: C1-C2-C4-C5 -50°; C2-C4-C6-O7 -130°; C2-C4-O8-C9 53°; C4-O8-C9-F10 -84°; O8-C9-Si11-C12 -160°; hydrogen bond N14-H···O7 2.04 Å | 9.0
- 3: C1-C2-C4-C5 -54°; C2-C4-C6-O7 -126°; C2-C4-O8-C9 55°; C4-O8-C9-F10 -82°; O8-C9-Si11-C12 156°; hydrogen bond N14-H···N21 2.18 Å | 16.1
- 4: C1-C2-C4-C5 -92°; C2-C4-C6-O7 111°; C2-C4-O8-C9 -169°; C4-O8-C9-F10 -68°; O8-C9-Si11-C12 -67°; hydrogen bond N14-H···N21 2.24 Å | 16.5
- 5: C1-C2-C4-C5 -93°; C2-C4-C6-O7 -165°; C2-C4-O8-C9 88°; C4-O8-C9-F10 -60°; O8-C9-Si11-C12 59° | 20.9

CC(=O)[C@](C)(C=O)O[C@@H](F)[Si@](C)(CNc1nnno1)[C@@H](N)Br:

- 1: C1-C2-C4-C5 -129°; C2-C4-C6-O7 -120°; C2-C4-O8-C9 -175°; C4-O8-C9-F10 90°; O8-C9-Si11-C12 67° | 0.0
- 2: C1-C2-C4-C5 71°; C2-C4-C6-O7 1°; C2-C4-O8-C9 71°; C4-O8-C9-F10 81°; O8-C9-Si11-C12 -32°; hydrogen bond N21-H···O3 2.05 Å | 4.4
- 3: C1-C2-C4-C5 67°; C2-C4-C6-O7 4°; C2-C4-O8-C9 68°; C4-O8-C9-F10 90°; O8-C9-Si11-C12 70° | 8.3
- 4: C1-C2-C4-C5 55°; C2-C4-C6-O7 7°; C2-C4-O8-C9 73°; C4-O8-C9-F10 92°; O8-C9-Si11-C12 -34° | 11.0
- 5: C1-C2-C4-C5 164°; C2-C4-C6-O7 50°; C2-C4-O8-C9 -52°; C4-O8-C9-F10 85°; O8-C9-Si11-C12 54° | 14.2